Computed geometry and vibrations of O=S(=O)(c1cnc(OC(F)(F)F)s1)[C@H]1CC[C@H]2NCC[C@H]2C1, C12H15F3N2O3S2 (isolated molecules, Å, at the energy minimum)

37
O=S(=O)(c1cnc(OC(F)(F)F)s1)[C@H]1CC[C@H]2NCC[C@H]2C1 C12H15F3N2O3S2
C -0.701 -0.142 -2.579
H -0.994 1.837 -3.338
C -0.698 -0.903 -1.252
H 2.085 1.370 -3.367
F 4.752 -1.164 4.439
S 0.932 -2.063 1.766
C 0.648 -0.269 -3.286
H -2.834 1.674 -1.842
N 0.896 -0.223 3.588
F 2.909 -0.870 5.500
H 1.080 -1.265 -3.191
N 0.566 1.674 -1.887
H -1.119 0.423 3.353
C 3.524 -0.692 4.347
C -1.799 1.029 -0.068
F 3.582 0.601 4.084
C -0.784 1.370 -2.365
H 0.529 -0.057 -4.348
O -3.055 -0.913 1.903
C -0.346 -0.242 3.003
H -2.813 -0.708 -0.857
H -1.527 -0.493 -3.200
H -1.748 2.877 -1.174
H 2.233 0.382 -1.919
C -1.860 -0.463 -0.371
H -2.625 1.313 0.581
C 1.635 -1.118 3.023
O 2.927 -1.396 3.329
C -1.854 1.810 -1.377
H -0.863 1.251 0.447
H -0.749 -1.976 -1.441
C 1.517 0.815 -2.619
O -1.971 -2.829 0.726
H 0.787 2.653 -1.989
S -1.988 -1.448 1.110
H 0.239 -0.696 -0.730
C -0.513 -1.150 2.002

Frequencies (harmonic, cm-1): 15, 22, 33, 46, 58, 76, 91, 98, 140, 154, 170, 176, 212, 241, 265, 302, 312, 339, 348, 358, 394, 417, 433, 447, 458, 516, 544, 573, 586, 589, 612, 624, 632, 658, 685, 713, 767, 777, 812, 818, 836, 862, 900, 905, 913, 918, 925, 932, 959, 1000, 1046, 1050, 1065, 1085, 1101, 1110, 1125, 1161, 1162, 1188, 1195, 1210, 1222, 1230, 1250, 1260, 1266, 1271, 1292, 1293, 1297, 1312, 1318, 1323, 1337, 1362, 1373, 1377, 1386, 1392, 1402, 1408, 1446, 1487, 1490, 1501, 1502, 1505, 1540, 1568, 2948, 3017, 3030, 3031, 3042, 3055, 3055, 3063, 3068, 3077, 3103, 3111, 3114, 3244, 3560
Zero-point energy: 176.0 kcal/mol
Entropy at 298.15 K (vibrations below 60 cm^-1 counted as 60): 613.8 J/(mol K)
Rotational constants (GHz): 0.375, 0.142, 0.120